**Conformers, calculated (gas phase, atoms numbered as in the SMILES, hydrogens last, from a machine-learned potential, ±0.4 kJ/mol)**

**FC(F)Cn1cnnc1OCn1nnc(S)n1**

conformer,shape,ΔE (kJ/mol)
1,F1-C2-C4-N5 -64°; C2-C4-N5-C6 81°; N8-C9-O10-C11 0°; C9-O10-C11-N12 -178°; O10-C11-N12-N13 -96°,0.0
2,F1-C2-C4-N5 179°; C2-C4-N5-C6 89°; N8-C9-O10-C11 -1°; C9-O10-C11-N12 -177°; O10-C11-N12-N13 92°,0.1
3,F1-C2-C4-N5 -180°; C2-C4-N5-C6 -94°; N8-C9-O10-C11 -2°; C9-O10-C11-N12 179°; O10-C11-N12-N13 -95°,0.1
4,F1-C2-C4-N5 179°; C2-C4-N5-C6 90°; N8-C9-O10-C11 0°; C9-O10-C11-N12 -174°; O10-C11-N12-N13 -93°,1.9
5,F1-C2-C4-N5 63°; C2-C4-N5-C6 -87°; N8-C9-O10-C11 0°; C9-O10-C11-N12 -178°; O10-C11-N12-N13 -93°,2.0

**FC(F)N(c1ccccc1)c1cccc(Cl)c1**

conformer,shape,ΔE (kJ/mol)
1,F1-C2-N4-C5 -51°; C2-N4-C5-C6 78°; C2-N4-C11-C12 -161°,0.0
2,F1-C2-N4-C5 156°; C2-N4-C5-C6 -156°; C2-N4-C11-C12 72°,0.4
3,F1-C2-N4-C5 -67°; C2-N4-C5-C6 18°; C2-N4-C11-C12 64°,3.6
4,F1-C2-N4-C5 -66°; C2-N4-C5-C6 -162°; C2-N4-C11-C12 -115°,3.6
5,F1-C2-N4-C5 179°; C2-N4-C5-C6 -2°; C2-N4-C11-C12 -85°,16.0

**FC(F)N1[C@H](F)[C@]2(OCc3nccnn3)CCCC[C@@]23OCC[C@H]13**

conformer,shape,ΔE (kJ/mol)
1,F1-C2-N4-C5 167°; C5-C7-O8-C9 175°; C7-O8-C9-C10 -146°; O8-C9-C10-N11 -105°; C5 on C7 axial; O8 on C7 equatorial; O21 on C20 axial; C24 on C20 equatorial,0.0
2,F1-C2-N4-C5 -60°; C5-C7-O8-C9 176°; C7-O8-C9-C10 -127°; O8-C9-C10-N11 -161°; C5 on C7 axial; O8 on C7 equatorial; O21 on C20 axial; C24 on C20 equatorial,2.3
3,F1-C2-N4-C5 165°; C5-C7-O8-C9 -65°; C7-O8-C9-C10 111°; O8-C9-C10-N11 66°; C5 on C7 axial; O8 on C7 equatorial; O21 on C20 axial; C24 on C20 equatorial,6.8
4,F1-C2-N4-C5 -62°; C5-C7-O8-C9 168°; C7-O8-C9-C10 136°; O8-C9-C10-N11 -68°; C5 on C7 axial; O8 on C7 equatorial; O21 on C20 axial; C24 on C20 equatorial,7.7
5,F1-C2-N4-C5 52°; C5-C7-O8-C9 -68°; C7-O8-C9-C10 123°; O8-C9-C10-N11 150°; C5 on C7 axial; O8 on C7 equatorial; O21 on C20 axial; C24 on C20 equatorial,10.5

**FC(F)N1C[C@]2(Sc3ccccc3)CCCC[C@H]2O1**

conformer,shape,ΔE (kJ/mol)
1,F1-C2-N4-C5 -66°; C5-C6-S7-C8 -65°; C6-S7-C8-C9 95°; C5 on C6 equatorial; S7 on C6 axial; O19 on C18 equatorial,0.0
2,F1-C2-N4-C5 52°; C5-C6-S7-C8 -95°; C6-S7-C8-C9 67°; C5 on C6 equatorial; S7 on C6 axial; O19 on C18 equatorial,4.2
3,F1-C2-N4-C5 -178°; C5-C6-S7-C8 -63°; C6-S7-C8-C9 -86°; C5 on C6 equatorial; S7 on C6 axial; O19 on C18 equatorial,6.9